**Calculated heats of reaction (isolated molecules, 298.15 K, ±0.6 kcal/mol)**

{"reaction": "N#CN1CC(F)CC1=O + ClCl (chlorine) → N#CN1CC(F)C(Cl)C1=O + Cl (hydrogen chloride)", "reaction_enthalpy_kcal_per_mol": -24.0}
{"reaction": "N#CN1CC(F)CC1=O + ClCl (chlorine) → N#CN1C(=O)CC(F)C1Cl + Cl (hydrogen chloride)", "reaction_enthalpy_kcal_per_mol": -28.7}
{"reaction": "N#CN1CC(S)CC1=O + O (water) → NC(=O)N1CC(S)CC1=O", "reaction_enthalpy_kcal_per_mol": -38.2}
{"reaction": "N#CN1CC(S)CC1=O + ClCl (chlorine) → N#CN1CC(S)C(Cl)C1=O + Cl (hydrogen chloride)", "reaction_enthalpy_kcal_per_mol": -25.7}
{"reaction": "N#CN1CCCC1=O + ClCl (chlorine) → N#CN1C(=O)CCC1Cl + Cl (hydrogen chloride)", "reaction_enthalpy_kcal_per_mol": -30.0}
{"reaction": "N#CN1CCCC1=O + ClCl (chlorine) → N#CN1CCC(Cl)C1=O + Cl (hydrogen chloride)", "reaction_enthalpy_kcal_per_mol": -25.8}
{"reaction": "NC(=O)N1CCCC1=O + ClCl (chlorine) → NC(=O)N1CCC(Cl)C1=O + Cl (hydrogen chloride)", "reaction_enthalpy_kcal_per_mol": -26.6}
{"reaction": "NC(=O)N1CCCC1=O + O (water) → N (ammonia) + O=C(O)N1CCCC1=O", "reaction_enthalpy_kcal_per_mol": 2.9}
{"reaction": "NC1CC(=O)N(S)C1 + ClCl (chlorine) → NC1CC(=O)N(S)C1Cl + Cl (hydrogen chloride)", "reaction_enthalpy_kcal_per_mol": -34.2}
{"reaction": "NC1CC(=O)N(S)C1 + ClCl (chlorine) → NC1(Cl)CC(=O)N(S)C1 + Cl (hydrogen chloride)", "reaction_enthalpy_kcal_per_mol": -34.6}
{"reaction": "NCC1CC(=O)N(F)C1 + ClCl (chlorine) → NCC1(Cl)CC(=O)N(F)C1 + Cl (hydrogen chloride)", "reaction_enthalpy_kcal_per_mol": -30.6}
{"reaction": "NCC1CC(=O)N(F)C1 + ClCl (chlorine) → NCC1CN(F)C(=O)C1Cl + Cl (hydrogen chloride)", "reaction_enthalpy_kcal_per_mol": -26.1}
{"reaction": "NCC1CC(=O)N(O)C1 + ClCl (chlorine) → NCC1CN(O)C(=O)C1Cl + Cl (hydrogen chloride)", "reaction_enthalpy_kcal_per_mol": -26.4}
{"reaction": "NCC1CC(=O)N(O)C1 + C (methane) → CC1CC(=O)N(O)C1 + CN (methylamine)", "reaction_enthalpy_kcal_per_mol": 4.8}
{"reaction": "NCC1CC(=O)N(S)C1 + ClCl (chlorine) → NC(Cl)C1CC(=O)N(S)C1 + Cl (hydrogen chloride)", "reaction_enthalpy_kcal_per_mol": -37.0}
{"reaction": "NCC1CC(=O)N(S)C1 + C (methane) → CC1CC(=O)N(S)C1 + CN (methylamine)", "reaction_enthalpy_kcal_per_mol": 3.6}
{"reaction": "NCC1CNC(=O)C1 + ClCl (chlorine) → NC(Cl)C1CNC(=O)C1 + Cl (hydrogen chloride)", "reaction_enthalpy_kcal_per_mol": -34.9}
{"reaction": "NCC1CNC(=O)C1 + ClCl (chlorine) → NCC1CNC(=O)C1Cl + Cl (hydrogen chloride)", "reaction_enthalpy_kcal_per_mol": -27.1}
{"reaction": "NCN1CCCC1=O + ClCl (chlorine) → NC(Cl)N1CCCC1=O + Cl (hydrogen chloride)", "reaction_enthalpy_kcal_per_mol": -34.0}
{"reaction": "NCN1CCCC1=O + ClCl (chlorine) → NCN1CCC(Cl)C1=O + Cl (hydrogen chloride)", "reaction_enthalpy_kcal_per_mol": -27.8}
{"reaction": "NN1CC(Cl)CC1=O + ClCl (chlorine) → NN1C(=O)CC(Cl)C1Cl + Cl (hydrogen chloride)", "reaction_enthalpy_kcal_per_mol": -32.4}
{"reaction": "NN1CC(Cl)CC1=O + O (water) → NN1CC(O)CC1=O + Cl (hydrogen chloride)", "reaction_enthalpy_kcal_per_mol": 4.1}
{"reaction": "NN1CC(O)CC1=O → NN1C=CCC1=O + O (water)", "reaction_enthalpy_kcal_per_mol": 8.4}